Calculated acidities of C#Cc1c[nH]c(CC)n1 (gas phase, 298.15 K, ±0.02 eV)

| ion formed | atom | deprotonation enthalpy (eV) |
| --- | --- | --- |
| C#Cc1c[n-]c(CC)n1 | N | 14.784 |
| [C-]#Cc1c[nH]c(CC)n1 | C | 16.390 |